Conformers (computed, gas phase, atoms numbered as in the SMILES, hydrogens last, machine-learned potential, ±0.4 kJ/mol)

ON[C@@H]1CCC[C@@H]2CCCC[C@@H]2[C@@H]1SCc1ccccc1:

conformer: shape, relative energy (kJ/mol)
1: H22-O1-N2-C3 127°; O1-N2-C3-C4 -172°; C12-C13-S14-C15 103°; C13-S14-C15-C16 63°; S14-C15-C16-C17 -114°, 0.00
2: H22-O1-N2-C3 124°; O1-N2-C3-C4 180°; C12-C13-S14-C15 116°; C13-S14-C15-C16 173°; S14-C15-C16-C17 83°, 0.14
3: H22-O1-N2-C3 125°; O1-N2-C3-C4 -71°; C12-C13-S14-C15 134°; C13-S14-C15-C16 58°; S14-C15-C16-C17 -110°; C6 on C7 axial; C13 on C12 equatorial, 4.13
4: H22-O1-N2-C3 122°; O1-N2-C3-C4 -70°; C12-C13-S14-C15 141°; C13-S14-C15-C16 -59°; S14-C15-C16-C17 117°, 4.66
5: H22-O1-N2-C3 127°; O1-N2-C3-C4 -176°; C12-C13-S14-C15 99°; C13-S14-C15-C16 59°; S14-C15-C16-C17 64°, 5.34

ON[C@@H]1CCC[C@@H]2CCCC[C@H]2[C@H]1SCc1ccccc1:

1: H22-O1-N2-C3 -124°; O1-N2-C3-C4 -161°; C12-C13-S14-C15 -142°; C13-S14-C15-C16 60°; S14-C15-C16-C17 68°; C6 on C7 equatorial; C13 on C12 equatorial, 0.00
2: H22-O1-N2-C3 -91°; O1-N2-C3-C4 -155°; C12-C13-S14-C15 -147°; C13-S14-C15-C16 57°; S14-C15-C16-C17 61°; C6 on C7 equatorial; C13 on C12 equatorial, 4.64
3: H22-O1-N2-C3 46°; O1-N2-C3-C4 -168°; C12-C13-S14-C15 -128°; C13-S14-C15-C16 -59°; S14-C15-C16-C17 109°; C6 on C7 equatorial; C13 on C12 equatorial, 8.02
4: H22-O1-N2-C3 -114°; O1-N2-C3-C4 -63°; C12-C13-S14-C15 -135°; C13-S14-C15-C16 -59°; S14-C15-C16-C17 -70°; C6 on C7 equatorial; C13 on C12 equatorial, 9.54
5: H22-O1-N2-C3 -121°; O1-N2-C3-C4 59°; C12-C13-S14-C15 -138°; C13-S14-C15-C16 50°; S14-C15-C16-C17 -109°; C6 on C7 equatorial; C13 on C12 equatorial, 10.07

ON[C@@H]1CCC[C@H]2CCCC[C@@H]2[C@H]1SCc1ccccc1:

1: H22-O1-N2-C3 127°; O1-N2-C3-C4 -70°; C12-C13-S14-C15 -132°; C13-S14-C15-C16 64°; S14-C15-C16-C17 73°; C6 on C7 equatorial; C13 on C12 equatorial, 0.00
2: H22-O1-N2-C3 127°; O1-N2-C3-C4 -71°; C12-C13-S14-C15 -127°; C13-S14-C15-C16 -178°; S14-C15-C16-C17 -95°; C6 on C7 equatorial; C13 on C12 equatorial, 8.22
3: H22-O1-N2-C3 -123°; O1-N2-C3-C4 76°; C12-C13-S14-C15 -121°; C13-S14-C15-C16 65°; S14-C15-C16-C17 -104°, 15.63
4: H22-O1-N2-C3 125°; O1-N2-C3-C4 -174°; C12-C13-S14-C15 -139°; C13-S14-C15-C16 68°; S14-C15-C16-C17 74°; C6 on C7 equatorial; C13 on C12 equatorial, 18.16
5: H22-O1-N2-C3 123°; O1-N2-C3-C4 -74°; C12-C13-S14-C15 -101°; C13-S14-C15-C16 -52°; S14-C15-C16-C17 120°; C6 on C7 equatorial; C13 on C12 equatorial, 22.51

ON[C@@H]1CCC[C@H]2CCCC[C@H]2[C@@H]1SCc1ccccc1:

1: H22-O1-N2-C3 -123°; O1-N2-C3-C4 -56°; C12-C13-S14-C15 93°; C13-S14-C15-C16 -62°; S14-C15-C16-C17 108°; C6 on C7 axial; C13 on C12 equatorial, 0.00
2: H22-O1-N2-C3 -125°; O1-N2-C3-C4 -52°; C12-C13-S14-C15 94°; C13-S14-C15-C16 -59°; S14-C15-C16-C17 -69°; C6 on C7 axial; C13 on C12 equatorial, 0.97
3: H22-O1-N2-C3 -122°; O1-N2-C3-C4 -55°; C12-C13-S14-C15 74°; C13-S14-C15-C16 54°; S14-C15-C16-C17 64°; C6 on C7 axial; C13 on C12 equatorial, 4.25
4: H22-O1-N2-C3 -89°; O1-N2-C3-C4 -142°; C12-C13-S14-C15 166°; C13-S14-C15-C16 -50°; S14-C15-C16-C17 -59°; C6 on C7 axial; C13 on C12 equatorial, 8.82
5: H22-O1-N2-C3 -130°; O1-N2-C3-C4 73°; C12-C13-S14-C15 153°; C13-S14-C15-C16 -52°; S14-C15-C16-C17 117°; C6 on C7 axial; C13 on C12 equatorial, 9.11

C1C[C@@H]2CC[C@@H]3CCSC[C@@H]3[C@@H]2C1:

1: C2 on C3 equatorial; C7 on C6 axial; C10 on C11 equatorial; C13 on C12 axial; C5 on C6 equatorial; C12 on C11 axial, 0.00
2: differs in other angles, 13.97
3: differs in other angles, 17.82
4: differs in other angles, 19.53

C1C[C@@H]2CC[C@@H]3CCSC[C@@H]3[C@H]2C1:

1: differs in other angles, 0.00
2: differs in other angles, 4.78
3: differs in other angles, 7.45